## Enthalpies of homolysis of O=C1C=C(C2CC2)C(=O)O1, computed (isolated molecules, 298.15 K, machine-learned potential, ±0.5 kcal/mol)

bond,radicals formed,enthalpy of homolysis (kcal/mol)
C-C,O=C1[C]=CC(=O)O1 + [CH]1CC1,122.6
C-H,O=C1[C]=C(C2CC2)C(=O)O1 + [H],118.7
C-H,O=C1C=C([C]2CC2)C(=O)O1 + [H],95.2
C-H,O=C1C=C(C2[CH]C2)C(=O)O1 + [H],109.6